# Electron affinities of radicals (computed, isolated molecules, 298.15 K, ±2 kJ/mol)

| radical | anion | electron affinity (kJ/mol) |
| --- | --- | --- |
| Cc1ccc([CH]C(=O)C[SiH3])cc1 | Cc1ccc([CH-]C(=O)C[SiH3])cc1 | 214 |
| Cc1ccc(CC(=O)[CH][SiH3])cc1 | Cc1ccc(CC(=O)[CH-][SiH3])cc1 | 242 |
| [O]C(=O)c1nccc(C(F)(F)F)n1 | O=C([O-])c1nccc(C(F)(F)F)n1 | 365 |
| [CH2]C(=O)Oc1ccnc(OC(C)=O)n1 | [CH2-]C(=O)Oc1ccnc(OC(C)=O)n1 | 265 |
| [CH2]C(=O)Oc1nccc(OC(C)=O)n1 | [CH2-]C(=O)Oc1nccc(OC(C)=O)n1 | 253 |
| CSCNCC[O] | CSCNCC[O-] | 227 |
| Fc1ccc2c(c1)[N]C=C2C(F)(F)F | Fc1ccc2c(C(F)(F)F)c[n-]c2c1 | 314 |
| [NH]c1ccc(C(=O)O)[nH]1 | [NH-]c1ccc(C(=O)O)[nH]1 | 179 |
| Nc1ccc(C([O])=O)[nH]1 | Nc1ccc(C(=O)[O-])[nH]1 | 312 |
| NC1=CC=C(C(=O)O)[N]1 | Nc1ccc(C(=O)O)[n-]1 | 247 |
| [NH]C(=O)C1CCN(C(=O)O)C(=O)C1 | [NH-]C(=O)C1CCN(C(=O)O)C(=O)C1 | 349 |
| NC(=O)[C]1CCN(C(=O)O)C(=O)C1 | NC(=O)[C-]1CCN(C(=O)O)C(=O)C1 | 202 |
| NC(=O)C1CCN(C([O])=O)C(=O)C1 | NC(=O)C1CCN(C(=O)[O-])C(=O)C1 | 379 |
| NC(=O)C1[CH]C(=O)N(C(=O)O)CC1 | NC(=O)C1[CH-]C(=O)N(C(=O)O)CC1 | 298 |